Computed enthalpies of isomers (isolated molecules, 298.15 K)

C13H14N2OS (±0.7 kcal/mol)

isomer: ΔH relative to the lowest isomer listed (kcal/mol)
C#CN1CC(C(=O)Nc2cccc(S)c2C)C1: 42.0
O[C@H](c1cnns1)[C@@H]1CCc2ccccc2C1: 0.0

C6H9FO3 (±0.2 kcal/mol)

CC(=O)O[C@H](F)C[C@H]1CO1: 0.0
CC(=O)O[C@H](F)C[C@@H]1CO1: 0.0

C15H26N2OS2Si (±0.3 kcal/mol)

C[Si](C)(C)[C@H]1CCC[C@@H]2CS[C@H](OCc3ncns3)C[C@@H]21: 6.2
C[Si](C)(C)[C@H]1CCC[C@H]2CS[C@@H](OCc3ncns3)C[C@H]21: 4.3
C[Si](C)(C)[C@H]1CCC[C@H]2CS[C@H](OCc3ncns3)C[C@@H]21: 3.1
C[Si](C)(C)[C@H]1CCC[C@@H]2CS[C@H](OCc3ncns3)C[C@H]21: 0.0

C13H14FN3O5 (±0.3 kcal/mol)

CC(=O)c1ccc(C[C@](F)(C(=O)[C@@H]2CO2)[N+](=O)[O-])c(CN)n1: 1.9
CC(=O)c1ccc(C[C@](F)(C(=O)[C@H]2CO2)[N+](=O)[O-])c(CN)n1: 0.0